Electron affinities of radicals, calculated (isolated molecules, 298.15 K, ±1.9 kJ/mol):

radical,anion,electron affinity (kJ/mol)
CCCNC(=O)[C](N)N,CCCNC(=O)[C-](N)N,72.7
[NH]Nc1ocnc1F,[NH-]Nc1ocnc1F,79.6
N[N]c1ocnc1F,N[N-]c1ocnc1F,110.5
C=CCN(C)C(=O)[CH]S,C=CCN(C)C(=O)[CH-]S,145.0
CCCNC(=O)C([NH])N,CCCNC(=O)C([NH-])N,161.6
[O]Cc1c[nH]c(O)n1,[O-]Cc1c[nH]c(O)n1,183.0
[NH]Cc1nnns1,[NH-]Cc1nnns1,187.0
O=C[CH]CCC=O,O=C[CH-]CCC=O,199.9
[O]c1nc(CO)c[nH]1,[O-]c1nc(CO)c[nH]1,219.7
CC(=O)O[CH]C(=O)S,CC(=O)O[CH-]C(=O)S,222.2
[CH2]C(=O)OCC(=O)S,[CH2-]C(=O)OCC(=O)S,236.7
OCC1=C[N]C(O)=N1,OCc1c[n-]c(O)n1,240.9
C=CCN(C)C(=O)C[S],C=CCN(C)C(=O)C[S-],241.3
CCC[N]C(=O)C(N)N,CCC[N-]C(=O)C(N)N,286.7
CC(=S)[CH]C#N,CC(=S)[CH-]C#N,293.4
CC(=O)OCC(=O)[S],CC(=O)OCC(=O)[S-],311.6
[O]B(O)CF,[O-]B(O)CF,314.1